Calculated vibrations (isolated molecules, harmonic)

C=CC[C@@H]1C[C@@H]1SC, C7H12S:

Harmonic vibrations (cm^-1): 55, 94, 130, 147, 170, 205, 249, 319, 380, 468, 547, 588, 680, 740, 796, 849, 900, 930, 932, 975, 979, 987, 1027, 1028, 1061, 1069, 1119, 1134, 1168, 1221, 1265, 1319, 1328, 1348, 1358, 1441, 1455, 1471, 1475, 1494, 1496, 1692, 3020, 3046, 3057, 3135, 3138, 3143, 3144, 3153, 3153, 3155, 3232, 3238
Zero-point energy: 452.8 kJ/mol
Entropy at 298.15 K (vibrations below 60 cm^-1 counted as 60): 401.7 J/(mol K)
Rotational constants (GHz): 2.136, 1.397, 0.997

CS[C@@H]1CC[C@@H]2C[C@H](NC(=O)Nc3nnn[nH]3)N[C@@]21OC(F)(F)F, C11H16F3N7O2S:

Harmonic vibrations (cm^-1): 19, 28, 42, 50, 61, 68, 72, 82, 102, 129, 139, 171, 178, 187, 209, 231, 243, 267, 278, 328, 342, 352, 379, 401, 436, 451, 462, 491, 519, 563, 582, 594, 624, 633, 642, 651, 672, 702, 725, 738, 743, 751, 776, 778, 784, 843, 860, 877, 894, 921, 943, 969, 979, 990, 998, 1005, 1019, 1027, 1046, 1057, 1079, 1088, 1105, 1118, 1138, 1161, 1166, 1191, 1207, 1214, 1223, 1234, 1256, 1257, 1277, 1286, 1291, 1303, 1314, 1330, 1339, 1355, 1362, 1362, 1366, 1375, 1394, 1457, 1470, 1475, 1479, 1488, 1492, 1499, 1506, 1576, 1658, 1765, 3006, 3037, 3049, 3053, 3065, 3086, 3110, 3112, 3116, 3125, 3140, 3152, 3485, 3507, 3636, 3640
Zero-point energy: 802.0 kJ/mol
Entropy at 298.15 K (vibrations below 60 cm^-1 counted as 60): 652.0 J/(mol K)
Rotational constants (GHz): 0.347, 0.141, 0.122

NCc1ccncc1Cl, C6H7ClN2:

Harmonic vibrations (cm^-1): 88, 126, 186, 229, 299, 336, 367, 435, 469, 535, 613, 722, 759, 816, 851, 892, 915, 943, 992, 1054, 1101, 1121, 1151, 1198, 1245, 1267, 1319, 1377, 1396, 1434, 1493, 1512, 1596, 1631, 1665, 3064, 3113, 3177, 3186, 3194, 3502, 3588
Zero-point energy: 328.7 kJ/mol
Entropy at 298.15 K (vibrations below 60 cm^-1 counted as 60): 373.4 J/(mol K)
Rotational constants (GHz): 1.934, 1.311, 0.828

C#CCN(C(=O)O)C(F)(F)F, C5H4F3NO2:

Harmonic vibrations (cm^-1): 42, 50, 83, 106, 200, 225, 285, 371, 382, 398, 441, 477, 535, 556, 621, 653, 665, 683, 701, 786, 801, 942, 950, 1093, 1151, 1185, 1223, 1258, 1309, 1367, 1412, 1473, 1489, 1817, 2185, 3108, 3159, 3464, 3808
Zero-point energy: 247.9 kJ/mol
Entropy at 298.15 K (vibrations below 60 cm^-1 counted as 60): 424.1 J/(mol K)
Rotational constants (GHz): 1.333, 1.152, 0.770

C=C(C)[C@@H](O)[C@@H](O)CS(C)(=O)=O, C7H14O4S:

Harmonic vibrations (cm^-1): 40, 49, 73, 103, 122, 176, 198, 205, 236, 263, 305, 310, 356, 364, 389, 436, 468, 491, 501, 544, 551, 560, 658, 731, 785, 807, 858, 885, 930, 937, 970, 981, 994, 1016, 1055, 1064, 1100, 1137, 1173, 1197, 1242, 1262, 1288, 1305, 1341, 1354, 1360, 1398, 1415, 1435, 1440, 1456, 1462, 1462, 1464, 1494, 1504, 1709, 2988, 3027, 3044, 3062, 3074, 3087, 3131, 3143, 3155, 3168, 3177, 3255, 3740, 3798
Zero-point energy: 563.8 kJ/mol
Entropy at 298.15 K (vibrations below 60 cm^-1 counted as 60): 484.6 J/(mol K)
Rotational constants (GHz): 1.320, 0.510, 0.457

C=C[C@@H](c1ccc(Cl)cc1)[S@@](C)=O, C10H11ClOS:

Harmonic vibrations (cm^-1): 44, 52, 70, 80, 129, 154, 191, 223, 244, 281, 310, 336, 356, 397, 416, 417, 497, 531, 588, 639, 695, 712, 724, 764, 837, 843, 863, 942, 944, 950, 962, 981, 984, 1012, 1035, 1107, 1118, 1121, 1150, 1186, 1202, 1225, 1281, 1315, 1325, 1328, 1346, 1437, 1449, 1463, 1469, 1530, 1617, 1643, 1686, 3043, 3053, 3147, 3149, 3159, 3174, 3179, 3206, 3212, 3220, 3244
Zero-point energy: 484.4 kJ/mol
Entropy at 298.15 K (vibrations below 60 cm^-1 counted as 60): 485.1 J/(mol K)
Rotational constants (GHz): 1.181, 0.328, 0.303